**Reaction thermochemistry (calculated, isolated molecules, 298.15 K, ±0.6 kcal/mol)**

reaction	ΔH (kcal/mol)
O=[N+]([O-])N1CCCC1 + ClCl ⇌ O=[N+]([O-])N1CCCC1Cl + Cl	-30.8
O=[N+]([O-])N1CCCC1 + ClCl ⇌ O=[N+]([O-])N1CCC(Cl)C1 + Cl	-29.1